**Geometry of CC(C)[C@@H]1CCO[C@@](Br)(C(C)C)C[C@@H](C(=O)c2cnc[nH]2)C1, C17H27BrN2O2, calculated (isolated molecules, Å, at the energy minimum)**

49
CC(C)[C@@H]1CCO[C@@](Br)(C(C)C)C[C@@H](C(=O)c2cnc[nH]2)C1 C17H27BrN2O2
C -0.1535 -0.9759 0.9643
H 1.4911 -4.8005 -1.0863
H -3.5209 0.8626 3.8202
C 1.7444 -3.4425 1.2981
H 0.3227 -1.0591 1.9439
H 2.7827 -3.1218 1.2051
H 3.0041 0.9942 -0.9695
H -2.5805 1.4704 6.1253
C -2.0001 1.3527 5.2269
H -0.0347 2.3499 -4.9309
C 1.5299 -3.7151 -1.1784
H -2.7683 1.7463 -2.5279
H -1.9464 1.4769 -0.5906
Br 0.2614 3.3252 -0.7636
C -1.5379 0.9567 3.1193
C -1.8299 0.6332 1.7276
H 0.1047 1.1824 1.1208
H -0.0746 -3.4534 0.1882
C -0.6280 1.6722 -2.9834
C -2.0019 2.3301 -3.0332
H 2.7299 -1.3317 -0.9543
C 2.1121 -0.8115 -0.2214
H 0.9825 -3.4323 -2.0780
C 0.3420 2.3958 -3.9094
C 0.9372 -3.0546 0.0626
O 1.1426 0.8426 -1.7349
N -2.5532 1.0242 4.0419
H -2.3046 2.4410 -4.0737
H -1.0399 -1.6175 0.9928
H -1.4280 -0.0883 -1.1527
C -1.0853 0.8168 -0.6432
C -0.0663 1.4872 -1.5654
C -0.6526 0.4775 0.7846
H 1.7376 1.2977 0.1931
H 1.3299 1.9447 -3.8834
H 1.3366 -3.0116 2.2118
O -2.9852 0.4574 1.3741
H -1.9705 3.3230 -2.5854
C 2.0270 0.6518 -0.6291
C -0.3953 1.2582 3.8290
H 0.2690 -1.4022 -1.0821
N -0.6916 1.5021 5.1404
C 0.7710 -1.5313 -0.1193
H 1.7481 -4.5259 1.4179
H -0.7261 0.6403 -3.3398
H 2.6463 -0.8574 0.7318
H 0.4311 3.4444 -3.6285
H 2.5754 -3.4398 -1.3192
H 0.6159 1.3149 3.4640

Rotational constants (GHz): 0.242, 0.189, 0.130